Computed bond strengths (gas phase, 298.15 K, ±0.6 kcal/mol)

Oc1ccc2cccc(-c3ccccc3)c2c1:

bond	radicals formed	bond dissociation enthalpy (kcal/mol)
C-O	hydroxyl radical, [OH] + [c]1ccc2cccc(-c3ccccc3)c2c1	112.0
C-C	Oc1ccc2ccc[c]c2c1 + phenyl radical, [c]1ccccc1	117.4
O-H	[O]c1ccc2cccc(-c3ccccc3)c2c1 + hydrogen atom, [H]	85.3
C-H	Oc1[c]cc2cccc(-c3ccccc3)c2c1 + hydrogen atom, [H]	114.5
C-H	Oc1c[c]c2cccc(-c3ccccc3)c2c1 + hydrogen atom, [H]	113.1
C-H	Oc1ccc2[c]ccc(-c3ccccc3)c2c1 + hydrogen atom, [H]	113.1
C-H	Oc1ccc2c[c]cc(-c3ccccc3)c2c1 + hydrogen atom, [H]	113.0
C-H	Oc1ccc2cc[c]c(-c3ccccc3)c2c1 + hydrogen atom, [H]	112.9
C-H	Oc1ccc2cccc(-c3[c]cccc3)c2c1 + hydrogen atom, [H]	112.6
C-H	Oc1ccc2cccc(-c3c[c]ccc3)c2c1 + hydrogen atom, [H]	112.5
C-H	Oc1ccc2cccc(-c3cc[c]cc3)c2c1 + hydrogen atom, [H]	112.8
C-H	Oc1[c]c2c(-c3ccccc3)cccc2cc1 + hydrogen atom, [H]	113.0

Oc1ccc2cccc(C3CC3)c2c1:

bond	radicals formed	bond dissociation enthalpy (kcal/mol)
C-O	hydroxyl radical, [OH] + [c]1ccc2cccc(C3CC3)c2c1	111.8
C-C	Oc1ccc2ccc[c]c2c1 + [CH]1CC1	112.5
O-H	[O]c1ccc2cccc(C3CC3)c2c1 + hydrogen atom, [H]	85.0
C-H	Oc1[c]cc2cccc(C3CC3)c2c1 + hydrogen atom, [H]	113.7
C-H	Oc1c[c]c2cccc(C3CC3)c2c1 + hydrogen atom, [H]	113.1
C-H	Oc1ccc2[c]ccc(C3CC3)c2c1 + hydrogen atom, [H]	113.1
C-H	Oc1ccc2c[c]cc(C3CC3)c2c1 + hydrogen atom, [H]	112.9
C-H	Oc1ccc2cc[c]c(C3CC3)c2c1 + hydrogen atom, [H]	112.5
C-H	Oc1ccc2cccc([C]3CC3)c2c1 + hydrogen atom, [H]	95.4
C-H	Oc1ccc2cccc(C3[CH]C3)c2c1 + hydrogen atom, [H]	108.7
C-H	Oc1[c]c2c(C3CC3)cccc2cc1 + hydrogen atom, [H]	113.6

Oc1ccc2cccc(Cl)c2c1:

bond	radicals formed	bond dissociation enthalpy (kcal/mol)
C-O	hydroxyl radical, [OH] + Clc1cccc2cc[c]cc12	112.4
C-Cl	Oc1ccc2ccc[c]c2c1 + chlorine atom, [Cl]	97.6
O-H	[O]c1ccc2cccc(Cl)c2c1 + hydrogen atom, [H]	86.4
C-H	Oc1[c]cc2cccc(Cl)c2c1 + hydrogen atom, [H]	114.2
C-H	Oc1c[c]c2cccc(Cl)c2c1 + hydrogen atom, [H]	113.4
C-H	Oc1ccc2[c]ccc(Cl)c2c1 + hydrogen atom, [H]	113.6
C-H	Oc1ccc2c[c]cc(Cl)c2c1 + hydrogen atom, [H]	113.3
C-H	Oc1ccc2cc[c]c(Cl)c2c1 + hydrogen atom, [H]	114.3
C-H	Oc1[c]c2c(Cl)cccc2cc1 + hydrogen atom, [H]	114.5